Conformers, calculated (isolated molecules, atoms numbered as in the SMILES, hydrogens last, from a machine-learned potential, ±0.1 kcal/mol)

CS[C@@H]1C[C@H](N(C)C)OC1=O:

conformer	shape	relative energy (kcal/mol)
1	C1-S2-C3-C4 -172°; C4-C5-N6-C7 169°	0.00
2	C1-S2-C3-C4 71°; C4-C5-N6-C7 -62°	0.54
3	C1-S2-C3-C4 -63°; C4-C5-N6-C7 -63°	1.66
4	C1-S2-C3-C4 -172°; C4-C5-N6-C7 60°	2.27
5	C1-S2-C3-C4 72°; C4-C5-N6-C7 -178°	2.53

CS[C@@H]1C[C@@H](NC(C)=O)C(=O)O1:

conformer	shape	relative energy (kcal/mol)
1	C1-S2-C3-C4 177°; C4-C5-N6-C7 -73°; C5-N6-C7-C8 -171°	0.00
2	C1-S2-C3-C4 176°; C4-C5-N6-C7 -72°; C5-N6-C7-C8 -173°	0.18
3	C1-S2-C3-C4 174°; C4-C5-N6-C7 67°; C5-N6-C7-C8 171°	1.36
4	C1-S2-C3-C4 50°; C4-C5-N6-C7 -76°; C5-N6-C7-C8 -171°	1.93
5	C1-S2-C3-C4 -73°; C4-C5-N6-C7 -71°; C5-N6-C7-C8 -172°	2.74

CS[C@@H]1C[C@H](NC(C)=O)C(=O)O1:

conformer	shape	relative energy (kcal/mol)
1	C1-S2-C3-C4 -174°; C4-C5-N6-C7 75°; C5-N6-C7-C8 172°	0.00
2	C1-S2-C3-C4 -174°; C4-C5-N6-C7 76°; C5-N6-C7-C8 172°	0.18
3	C1-S2-C3-C4 57°; C4-C5-N6-C7 74°; C5-N6-C7-C8 172°	0.83
4	C1-S2-C3-C4 -173°; C4-C5-N6-C7 -68°; C5-N6-C7-C8 -169°	2.73
5	C1-S2-C3-C4 -69°; C4-C5-N6-C7 73°; C5-N6-C7-C8 172°	3.36